Conformers of CC(=O)c1cncc(NC(=O)[C@@H]2C[C@@H]3NCC[C@@H]3CN2)n1, calculated (isolated molecules, atoms numbered as in the SMILES, hydrogens last, ±0.004 eV)

conformer: shape | relative energy (eV)
1: C1-C2-C4-C5 -178°; C7-C8-N9-C10 0°; C8-N9-C10-O11 0°; N9-C10-C12-C13 109°; hydrogen bond N9-H···N20 2.09 Å | 0.000
2: C1-C2-C4-C5 -180°; C7-C8-N9-C10 1°; C8-N9-C10-O11 0°; N9-C10-C12-C13 117°; hydrogen bond N9-H···N20 2.06 Å | 0.042
3: C1-C2-C4-C5 -180°; C7-C8-N9-C10 2°; C8-N9-C10-O11 0°; N9-C10-C12-C13 128°; hydrogen bond N9-H···N20 2.06 Å | 0.050
4: C1-C2-C4-C5 -180°; C7-C8-N9-C10 1°; C8-N9-C10-O11 1°; N9-C10-C12-C13 -19°; C10 on C12 equatorial; N15 on C14 equatorial; C17 on C18 axial | 0.094
5: C1-C2-C4-C5 179°; C7-C8-N9-C10 4°; C8-N9-C10-O11 -1°; N9-C10-C12-C13 -51° | 0.172